Enthalpies of isomers (computed, isolated molecules, 298.15 K):

C8H16 (±1.5 kJ/mol)

isomer	relative enthalpy (kJ/mol)
CC/C=C/CC(C)C	0.0
CC[C@H](C)C1CCC1	25.6

C9H13NO2 (±0.9 kJ/mol)

isomer	relative enthalpy (kJ/mol)
C=C(C)CC(=O)O/N=C/C1CC1	0.0
C=C(C)CC(=O)O/N=C\C1CC1	0.4

C20H19NO3 (±4 kJ/mol)

isomer	relative enthalpy (kJ/mol)
CCOc1c(CO)ccc2cc(C(=O)Nc3ccccc3)ccc12	0.0
CC(=O)c1ccccc1C(=O)c1cccc(C(=O)NC2CCC2)c1	48.8
COc1ccncc1C(=O)c1ccc(CO)c2ccc(C)c(C)c12	82.0
CO/C(=C/c1cc2ccccc2cc1[C@H](O)c1ccccc1)NO	233.5
CC(=O)c1ccc2cc(C#C[C@H]3CCCCO3)ccc2c1/C=N/O	337.5

C9H14O2 (±2 kJ/mol)

isomer	relative enthalpy (kJ/mol)
C=C[C@H](C)C[C@@H](C=C)C(=O)O	0.0
C=CCC[C@H](C=C)CC(=O)O	6.3
C=C[C@H](C)OC(=O)CC(=C)C	19.2
C=CCC[C@H](C=C)OC(C)=O	28.5
C=CCC[C@H](C=C)C(=O)OC	47.7
C=C[C@H](O)C[C@@H](C=C)C(C)=O	70.5
C=C[C@H](C=O)C[C@H](C=C)OC	144.6
C=C[C@H](O)C[C@H](C=C)[C@H]1CO1	194.2

C5H11NO2 (±0.8 kJ/mol)

isomer	relative enthalpy (kJ/mol)
COCO/C=C/CN	0.0
COCO/C=C\CN	0.8

C15H22N2O2S (±1.3 kJ/mol)

isomer	relative enthalpy (kJ/mol)
O=S(=O)(N[C@H]1CNC[C@H]2CCCC[C@@H]21)c1ccccc1	0.0
O=S(=O)(N[C@H]1CNC[C@@H]2CCCC[C@H]21)c1ccccc1	2.2
O=S(=O)(N[C@H]1CNC[C@H]2CCCC[C@H]21)c1ccccc1	14.0
O=S(=O)(N[C@H]1CNC[C@@H]2CCCC[C@@H]21)c1ccccc1	25.6

C10H11BrF3N (±3 kJ/mol)

isomer	relative enthalpy (kJ/mol)
NC[C@H](Br)Cc1ccc(C(F)(F)F)cc1	0.0
CC(C)(C)c1cc(Br)nc(C(F)(F)F)c1	8.2
CC(C)(C)c1cc(C(F)(F)F)cnc1Br	31.0

C7H13NO2 (±0.8 kJ/mol)

isomer	relative enthalpy (kJ/mol)
C=C[C@H](COC)N/C=C\O	0.0
C=C[C@H](COC)N/C=C/O	19.9